Calculated reaction thermochemistry (isolated molecules, 298.15 K, ±3 kJ/mol)

{"reaction": "O=C1CCCC1c1ccc(Cl)cc1 + hydroxylamine, NO -> ON=C1CCCC1c1ccc(Cl)cc1 + water, O", "type": "oxime formation", "delta_h_kj_per_mol": -45.1}
{"reaction": "O=C1CCCC1c1ccc(F)cc1 + nitric acid, O[N+](=O)[O-] -> O=C1CCCC1c1ccc(F)cc1[N+](=O)[O-] + water, O", "type": "nitration of the aromatic ring with nitric acid", "delta_h_kj_per_mol": -116.7}
{"reaction": "O=C1CCCC1c1ccccc1 + nitric acid, O[N+](=O)[O-] -> O=C1CCCC1c1ccccc1[N+](=O)[O-] + water, O", "type": "nitration of the aromatic ring with nitric acid", "delta_h_kj_per_mol": -123.2}
{"reaction": "O=C1CCCC1c1ccncc1 + hydrogen, [H][H] -> OC1CCCC1c1ccncc1", "type": "hydrogenation of the C=O bond", "delta_h_kj_per_mol": -55.2}